**Conformers (calculated, isolated molecules, atoms numbered as in the SMILES, hydrogens last, machine-learned potential, ±0.004 eV)**

C=C(O[C@@H](C)[C@@]12CCCC[C@@H]1[C@H](C=O)C[C@@H](CN)C2)C(=O)O:

conformer,shape,energy above the lowest (eV)
1,C1-C2-O3-C4 -4°; C2-O3-C4-C5 82°; O3-C4-C6-C7 64°; C11-C12-C13-O14 110°; C15-C16-C17-N18 -64°; C4 on C6 axial; C19 on C6 equatorial; C12 on C11 axial; C4 on C6 equatorial; C7 on C6 axial; C10 on C11 equatorial; C13 on C12 axial; C17 on C16 equatorial,0.000
2,C1-C2-O3-C4 -4°; C2-O3-C4-C5 83°; O3-C4-C6-C7 -58°; C11-C12-C13-O14 -125°; C15-C16-C17-N18 66°,0.065
3,C1-C2-O3-C4 -2°; C2-O3-C4-C5 82°; O3-C4-C6-C7 65°; C11-C12-C13-O14 -125°; C15-C16-C17-N18 66°,0.082
4,C1-C2-O3-C4 -1°; C2-O3-C4-C5 81°; O3-C4-C6-C7 -66°; C11-C12-C13-O14 113°; C15-C16-C17-N18 62°; C4 on C6 axial; C19 on C6 equatorial; C12 on C11 axial; C4 on C6 equatorial; C7 on C6 axial; C10 on C11 equatorial; C13 on C12 axial; C17 on C16 equatorial,0.099
5,C1-C2-O3-C4 -4°; C2-O3-C4-C5 83°; O3-C4-C6-C7 -58°; C11-C12-C13-O14 94°; C15-C16-C17-N18 -59°,0.129

C=C(O[C@@H](C)[C@@]12CCCC[C@H]1[C@H](C=O)C[C@@H](CN)C2)C(=O)O:

conformer,shape,energy above the lowest (eV)
1,C1-C2-O3-C4 -2°; C2-O3-C4-C5 81°; O3-C4-C6-C7 63°; C11-C12-C13-O14 111°; C15-C16-C17-N18 62°,0.000
2,C1-C2-O3-C4 -2°; C2-O3-C4-C5 81°; O3-C4-C6-C7 63°; C11-C12-C13-O14 112°; C15-C16-C17-N18 -65°,0.002
3,C1-C2-O3-C4 -3°; C2-O3-C4-C5 82°; O3-C4-C6-C7 61°; C11-C12-C13-O14 108°; C15-C16-C17-N18 -177°,0.006
4,C1-C2-O3-C4 0°; C2-O3-C4-C5 82°; O3-C4-C6-C7 -78°; C11-C12-C13-O14 118°; C15-C16-C17-N18 59°,0.007
5,C1-C2-O3-C4 155°; C2-O3-C4-C5 117°; O3-C4-C6-C7 -76°; C11-C12-C13-O14 -107°; C15-C16-C17-N18 -66°,0.108